Proton affinities of CC1CSC(C#N)C1 (computed, isolated molecules, 298.15 K, ±1.9 kJ/mol)

ion formed,atom,proton affinity (kJ/mol)
CC1CSC(C#[NH+])C1,N,810.1
CC1C[SH+]C(C#N)C1,S,798.4